Bond lengths and angles (calculated, isolated molecules, atoms numbered as in the SMILES, hydrogens last)

**NS(=O)(=O)[C@@H]1CCC[C@H]([N+](=O)[O-])[C@@H](NO)CC1**

bond: length (Å)
- N1-S2: 1.649
- S2=O3: 1.430
- S2=O4: 1.430
- S2-C5: 1.787
- C5-C6: 1.536
- C6-C7: 1.530
- C7-C8: 1.524
- C8-C9: 1.525
- C9-N10: 1.515
- N10=O11: 1.219
- N10-O12: 1.225
- C9-C13: 1.529
- C13-N14: 1.464
- N14-O15: 1.441
- C13-C16: 1.534
- C16-C17: 1.530
- C17-C5: 1.530
- N1-H18: 1.010
- N1-H19: 1.010
- C5-H20: 1.095
- C6-H21: 1.089
- C6-H22: 1.088
- C7-H23: 1.092
- C7-H24: 1.092
- C8-H25: 1.090
- C8-H26: 1.090
- C9-H27: 1.088
- C13-H28: 1.087
- N14-H29: 1.016
- O15-H30: 0.959
- C16-H31: 1.091
- C16-H32: 1.090
- C17-H33: 1.090
- C17-H34: 1.093

angle: value (degrees)
- N1-S2-O3: 107.6
- N1-S2-O4: 107.7
- N1-S2-C5: 103.2
- O3-S2-O4: 121.1
- O3-S2-C5: 107.7
- O4-S2-C5: 108.1
- S2-C5-C6: 110.0
- S2-C5-C17: 109.5
- C6-C5-C17: 115.3
- C5-C6-C7: 113.7
- C6-C7-C8: 116.9
- C7-C8-C9: 117.1
- C8-C9-N10: 106.9
- C8-C9-C13: 118.0

**NS(=O)(=O)[C@@H]1CCC[C@H]([N+](=O)[O-])[C@H](NO)CC1**

bond: length (Å)
- N1-S2: 1.648
- S2=O3: 1.430
- S2=O4: 1.430
- S2-C5: 1.789
- C5-C6: 1.537
- C6-C7: 1.539
- C7-C8: 1.534
- C8-C9: 1.521
- C9-N10: 1.508
- N10=O11: 1.219
- N10-O12: 1.224
- C9-C13: 1.532
- C13-N14: 1.461
- N14-O15: 1.433
- C13-C16: 1.530
- C16-C17: 1.526
- C17-C5: 1.530
- N1-H18: 1.010
- N1-H19: 1.010
- C5-H20: 1.092
- C6-H21: 1.090
- C6-H22: 1.092
- C7-H23: 1.094
- C7-H24: 1.090
- C8-H25: 1.089
- C8-H26: 1.091
- C9-H27: 1.086
- C13-H28: 1.095
- N14-H29: 1.014
- O15-H30: 0.963
- C16-H31: 1.092
- C16-H32: 1.087
- C17-H33: 1.091
- C17-H34: 1.091

angle: value (degrees)
- N1-S2-O3: 108.1
- N1-S2-O4: 107.1
- N1-S2-C5: 103.1
- O3-S2-O4: 121.2
- O3-S2-C5: 108.1
- O4-S2-C5: 107.8
- S2-C5-C6: 107.3
- S2-C5-C17: 109.5
- C6-C5-C17: 116.0
- C5-C6-C7: 116.1
- C6-C7-C8: 117.5
- C7-C8-C9: 115.5
- C8-C9-N10: 109.1
- C8-C9-C13: 116.0

**NS(=O)(=O)[C@@H]1CCC[C@@H]1CN[C@@]12NCC[C@H]1CCc1ccccc12**

bond: length (Å)
- N1-S2: 1.651
- S2=O3: 1.431
- S2=O4: 1.431
- S2-C5: 1.786
- C5-C6: 1.534
- C6-C7: 1.537
- C7-C8: 1.543
- C8-C9: 1.538
- C9-C10: 1.517
- C10-N11: 1.459
- N11-C12: 1.475
- C12-N13: 1.458
- N13-C14: 1.484
- C14-C15: 1.554
- C15-C16: 1.524
- C16-C17: 1.513
- C17-C18: 1.534
- C18-C19: 1.519
- C19:C20: 1.397
- C20:C21: 1.390
- C21:C22: 1.391
- C22:C23: 1.390
- C23:C24: 1.397
- C9-C5: 1.540
- C16-C12: 1.531
- C24:C19: 1.405
- C24-C12: 1.507
- N1-H25: 1.011
- N1-H26: 1.014
- C5-H27: 1.090
- C6-H28: 1.091
- C6-H29: 1.088
- C7-H30: 1.088
- C7-H31: 1.088
- C8-H32: 1.089
- C8-H33: 1.089
- C9-H34: 1.094
- C10-H35: 1.089
- C10-H36: 1.099
- N11-H37: 1.013
- N13-H38: 1.013
- C14-H39: 1.088
- C14-H40: 1.088
- C15-H41: 1.089
- C15-H42: 1.088
- C16-H43: 1.098
- C17-H44: 1.092
- C17-H45: 1.091
- C18-H46: 1.091
- C18-H47: 1.094
- C20-H48: 1.083
- C21-H49: 1.081
- C22-H50: 1.081
- C23-H51: 1.082

angle: value (degrees)
- N1-S2-O3: 109.0
- N1-S2-O4: 105.9
- N1-S2-C5: 103.4
- O3-S2-O4: 120.8
- O3-S2-C5: 109.0
- O4-S2-C5: 107.3
- S2-C5-C6: 108.9
- S2-C5-C9: 116.1
- C6-C5-C9: 102.4
- C5-C6-C7: 105.2
- C6-C7-C8: 105.8
- C7-C8-C9: 106.4
- C8-C9-C10: 112.8
- C8-C9-C5: 104.7

**NS(=O)(=O)[C@@H]1CCC[C@@H]1CN[C@@H]1C[C@@H]2OCN[C@H]2CN1**

bond: length (Å)
- N1-S2: 1.624
- S2=O3: 1.429
- S2=O4: 1.432
- S2-C5: 1.783
- C5-C6: 1.529
- C6-C7: 1.547
- C7-C8: 1.545
- C8-C9: 1.538
- C9-C10: 1.530
- C10-N11: 1.461
- N11-C12: 1.461
- C12-C13: 1.536
- C13-C14: 1.506
- C14-O15: 1.416
- O15-C16: 1.451
- C16-N17: 1.456
- N17-C18: 1.460
- C18-C19: 1.506
- C19-N20: 1.468
- C9-C5: 1.538
- N20-C12: 1.461
- C18-C14: 1.512
- N1-H21: 1.009
- N1-H22: 1.024
- C5-H23: 1.095
- C6-H24: 1.087
- C6-H25: 1.091
- C7-H26: 1.088
- C7-H27: 1.089
- C8-H28: 1.090
- C8-H29: 1.090
- C9-H30: 1.089
- C10-H31: 1.093
- C10-H32: 1.097
- N11-H33: 1.014
- C12-H34: 1.096
- C13-H35: 1.091
- C13-H36: 1.093
- C14-H37: 1.102
- C16-H38: 1.088
- C16-H39: 1.089
- N17-H40: 1.014
- C18-H41: 1.094
- C19-H42: 1.088
- C19-H43: 1.100
- N20-H44: 1.014

angle: value (degrees)
- N1-S2-O3: 106.8
- N1-S2-O4: 106.8
- N1-S2-C5: 109.4
- O3-S2-O4: 121.0
- O3-S2-C5: 106.0
- O4-S2-C5: 106.6
- S2-C5-C6: 115.2
- S2-C5-C9: 120.7
- C6-C5-C9: 105.1
- C5-C6-C7: 103.8
- C6-C7-C8: 105.9
- C7-C8-C9: 105.4
- C8-C9-C10: 108.3
- C8-C9-C5: 99.1